Computed bond strengths (gas phase, 298.15 K, ±2 kJ/mol)

**FC(F)Cc1ccccc1**

{"bond": "C-C", "radicals_formed": "F[CH]F + [CH2]c1ccccc1", "bond_dissociation_enthalpy_kj_per_mol": 350}
{"bond": "C-H", "radicals_formed": "FC(F)[CH]c1ccccc1 + [H]", "bond_dissociation_enthalpy_kj_per_mol": 384}
{"bond": "C-H", "radicals_formed": "F[C](F)Cc1ccccc1 + [H]", "bond_dissociation_enthalpy_kj_per_mol": 425}
{"bond": "C-C", "radicals_formed": "[CH2]C(F)F + [c]1ccccc1", "bond_dissociation_enthalpy_kj_per_mol": 439}
{"bond": "C-H", "radicals_formed": "FC(F)Cc1c[c]ccc1 + [H]", "bond_dissociation_enthalpy_kj_per_mol": 472}
{"bond": "C-H", "radicals_formed": "FC(F)Cc1cc[c]cc1 + [H]", "bond_dissociation_enthalpy_kj_per_mol": 473}
{"bond": "C-H", "radicals_formed": "FC(F)Cc1[c]cccc1 + [H]", "bond_dissociation_enthalpy_kj_per_mol": 474}
{"bond": "C-F", "radicals_formed": "[F] + F[CH]Cc1ccccc1", "bond_dissociation_enthalpy_kj_per_mol": 508}

**FC(F)(F)CC=CCCl**

{"bond": "C-Cl", "radicals_formed": "[CH2]C=CCC(F)(F)F + [Cl]", "bond_dissociation_enthalpy_kj_per_mol": 291}
{"bond": "C-H", "radicals_formed": "FC(F)(F)CC=C[CH]Cl + [H]", "bond_dissociation_enthalpy_kj_per_mol": 352}
{"bond": "C-C", "radicals_formed": "F[C](F)F + [CH2]C=CCCl", "bond_dissociation_enthalpy_kj_per_mol": 359}
{"bond": "C-H", "radicals_formed": "FC(F)(F)[CH]C=CCCl + [H]", "bond_dissociation_enthalpy_kj_per_mol": 369}
{"bond": "C-C", "radicals_formed": "[CH]=CCC(F)(F)F + [CH2]Cl", "bond_dissociation_enthalpy_kj_per_mol": 417}
{"bond": "C-C", "radicals_formed": "[CH2]C(F)(F)F + [CH]=CCCl", "bond_dissociation_enthalpy_kj_per_mol": 437}
{"bond": "C-H", "radicals_formed": "FC(F)(F)CC=[C]CCl + [H]", "bond_dissociation_enthalpy_kj_per_mol": 456}
{"bond": "C-H", "radicals_formed": "FC(F)(F)C[C]=CCCl + [H]", "bond_dissociation_enthalpy_kj_per_mol": 463}
{"bond": "C-F", "radicals_formed": "[F] + F[C](F)CC=CCCl", "bond_dissociation_enthalpy_kj_per_mol": 535}

**Nc1nc(Cl)ns1**

{"bond": "N-H", "radicals_formed": "[NH]c1nc(Cl)ns1 + [H]", "bond_dissociation_enthalpy_kj_per_mol": 395}
{"bond": "C-Cl", "radicals_formed": "Nc1n[c]ns1 + [Cl]", "bond_dissociation_enthalpy_kj_per_mol": 398}
{"bond": "C-N", "radicals_formed": "[NH2] + Clc1n[c]sn1", "bond_dissociation_enthalpy_kj_per_mol": 461}

**COc1cccc2ccc(O)cc12**

{"bond": "C-O", "radicals_formed": "[CH3] + [O]c1cccc2ccc(O)cc12", "bond_dissociation_enthalpy_kj_per_mol": 244}
{"bond": "O-H", "radicals_formed": "COc1cccc2ccc([O])cc12 + [H]", "bond_dissociation_enthalpy_kj_per_mol": 354}
{"bond": "C-H", "radicals_formed": "[CH2]Oc1cccc2ccc(O)cc12 + [H]", "bond_dissociation_enthalpy_kj_per_mol": 409}
{"bond": "C-O", "radicals_formed": "C[O] + Oc1ccc2ccc[c]c2c1", "bond_dissociation_enthalpy_kj_per_mol": 430}
{"bond": "C-O", "radicals_formed": "COc1cccc2cc[c]cc12 + [OH]", "bond_dissociation_enthalpy_kj_per_mol": 468}
{"bond": "C-H", "radicals_formed": "COc1c[c]cc2ccc(O)cc12 + [H]", "bond_dissociation_enthalpy_kj_per_mol": 472}
{"bond": "C-H", "radicals_formed": "COc1[c]ccc2ccc(O)cc12 + [H]", "bond_dissociation_enthalpy_kj_per_mol": 472}
{"bond": "C-H", "radicals_formed": "COc1cccc2[c]cc(O)cc12 + [H]", "bond_dissociation_enthalpy_kj_per_mol": 474}
{"bond": "C-H", "radicals_formed": "COc1cc[c]c2ccc(O)cc12 + [H]", "bond_dissociation_enthalpy_kj_per_mol": 476}
{"bond": "C-H", "radicals_formed": "COc1cccc2c[c]c(O)cc12 + [H]", "bond_dissociation_enthalpy_kj_per_mol": 476}
{"bond": "C-H", "radicals_formed": "COc1cccc2ccc(O)[c]c12 + [H]", "bond_dissociation_enthalpy_kj_per_mol": 480}

**C[Si](C)(C)CC(=O)CO**

{"bond": "C-H", "radicals_formed": "C[Si](C)(C)CC(=O)[CH]O + [H]", "bond_dissociation_enthalpy_kj_per_mol": 342}
{"bond": "C-C", "radicals_formed": "C[Si](C)(C)C[C]=O + [CH2]O", "bond_dissociation_enthalpy_kj_per_mol": 346}
{"bond": "C-C", "radicals_formed": "[CH2][Si](C)(C)C + O=[C]CO", "bond_dissociation_enthalpy_kj_per_mol": 370}
{"bond": "C-Si", "radicals_formed": "C[Si](C)C + [CH2]C(=O)CO", "bond_dissociation_enthalpy_kj_per_mol": 372}
{"bond": "C-O", "radicals_formed": "[CH2]C(=O)C[Si](C)(C)C + [OH]", "bond_dissociation_enthalpy_kj_per_mol": 382}
{"bond": "C-Si", "radicals_formed": "[CH3] + C[Si](C)CC(=O)CO", "bond_dissociation_enthalpy_kj_per_mol": 389}
{"bond": "C-H", "radicals_formed": "C[Si](C)(C)[CH]C(=O)CO + [H]", "bond_dissociation_enthalpy_kj_per_mol": 399}
{"bond": "C-H", "radicals_formed": "[CH2][Si](C)(C)CC(=O)CO + [H]", "bond_dissociation_enthalpy_kj_per_mol": 425}
{"bond": "O-H", "radicals_formed": "C[Si](C)(C)CC(=O)C[O] + [H]", "bond_dissociation_enthalpy_kj_per_mol": 450}

**CS(=O)(=O)c1cccc(S(=O)(=O)NCC#N)c1**

{"bond": "C-S", "radicals_formed": "[CH3] + N#CCNS(=O)(=O)c1cccc([S](=O)=O)c1", "bond_dissociation_enthalpy_kj_per_mol": 309}
{"bond": "N-S", "radicals_formed": "CS(=O)(=O)c1cccc([S](=O)=O)c1 + N#CC[NH]", "bond_dissociation_enthalpy_kj_per_mol": 317}
{"bond": "C-N", "radicals_formed": "CS(=O)(=O)c1cccc(S([NH])(=O)=O)c1 + [CH2]C#N", "bond_dissociation_enthalpy_kj_per_mol": 336}
{"bond": "C-S", "radicals_formed": "C[S](=O)=O + N#CCNS(=O)(=O)c1c[c]ccc1", "bond_dissociation_enthalpy_kj_per_mol": 349}
{"bond": "C-S", "radicals_formed": "CS(=O)(=O)c1c[c]ccc1 + N#CCN[S](=O)=O", "bond_dissociation_enthalpy_kj_per_mol": 364}
{"bond": "C-H", "radicals_formed": "CS(=O)(=O)c1cccc(S(=O)(=O)N[CH]C#N)c1 + [H]", "bond_dissociation_enthalpy_kj_per_mol": 372}
{"bond": "C-H", "radicals_formed": "[CH2]S(=O)(=O)c1cccc(S(=O)(=O)NCC#N)c1 + [H]", "bond_dissociation_enthalpy_kj_per_mol": 437}
{"bond": "N-H", "radicals_formed": "CS(=O)(=O)c1cccc(S(=O)(=O)[N]CC#N)c1 + [H]", "bond_dissociation_enthalpy_kj_per_mol": 446}
{"bond": "C-C", "radicals_formed": "[CH2]NS(=O)(=O)c1cccc(S(C)(=O)=O)c1 + [C]#N", "bond_dissociation_enthalpy_kj_per_mol": 472}
{"bond": "C-H", "radicals_formed": "CS(=O)(=O)c1c[c]cc(S(=O)(=O)NCC#N)c1 + [H]", "bond_dissociation_enthalpy_kj_per_mol": 476}
{"bond": "C-H", "radicals_formed": "CS(=O)(=O)c1[c]ccc(S(=O)(=O)NCC#N)c1 + [H]", "bond_dissociation_enthalpy_kj_per_mol": 480}
{"bond": "C-H", "radicals_formed": "CS(=O)(=O)c1cc[c]c(S(=O)(=O)NCC#N)c1 + [H]", "bond_dissociation_enthalpy_kj_per_mol": 481}
{"bond": "C-H", "radicals_formed": "CS(=O)(=O)c1[c]c(S(=O)(=O)NCC#N)ccc1 + [H]", "bond_dissociation_enthalpy_kj_per_mol": 486}

**C=CN(COC)C(=O)O**

{"bond": "C-N", "radicals_formed": "C=C[N]C(=O)O + [CH2]OC", "bond_dissociation_enthalpy_kj_per_mol": 333}
{"bond": "C-O", "radicals_formed": "[CH2]N(C=C)C(=O)O + C[O]", "bond_dissociation_enthalpy_kj_per_mol": 352}
{"bond": "C-O", "radicals_formed": "C=CN(C[O])C(=O)O + [CH3]", "bond_dissociation_enthalpy_kj_per_mol": 354}
{"bond": "C-N", "radicals_formed": "C=C[N]COC + O=[C]O", "bond_dissociation_enthalpy_kj_per_mol": 362}
{"bond": "C-H", "radicals_formed": "[CH2]OCN(C=C)C(=O)O + [H]", "bond_dissociation_enthalpy_kj_per_mol": 407}
{"bond": "C-H", "radicals_formed": "C=CN([CH]OC)C(=O)O + [H]", "bond_dissociation_enthalpy_kj_per_mol": 409}
{"bond": "C-N", "radicals_formed": "[CH]=C + COC[N]C(=O)O", "bond_dissociation_enthalpy_kj_per_mol": 449}
{"bond": "C-O", "radicals_formed": "C=CN([C]=O)COC + [OH]", "bond_dissociation_enthalpy_kj_per_mol": 452}
{"bond": "O-H", "radicals_formed": "C=CN(COC)C([O])=O + [H]", "bond_dissociation_enthalpy_kj_per_mol": 456}
{"bond": "C-H", "radicals_formed": "C=[C]N(COC)C(=O)O + [H]", "bond_dissociation_enthalpy_kj_per_mol": 460}
{"bond": "C-H", "radicals_formed": "[CH]=CN(COC)C(=O)O + [H]", "bond_dissociation_enthalpy_kj_per_mol": 477}

**CC(=O)C=CN(C)CCl**

{"bond": "C-N", "radicals_formed": "C[N]C=CC(C)=O + [CH2]Cl", "bond_dissociation_enthalpy_kj_per_mol": 305}
{"bond": "C-N", "radicals_formed": "CC(=O)C=C[N]CCl + [CH3]", "bond_dissociation_enthalpy_kj_per_mol": 316}
{"bond": "C-Cl", "radicals_formed": "[CH2]N(C)C=CC(C)=O + [Cl]", "bond_dissociation_enthalpy_kj_per_mol": 323}
{"bond": "C-C", "radicals_formed": "[CH3] + CN(C=C[C]=O)CCl", "bond_dissociation_enthalpy_kj_per_mol": 349}
{"bond": "C-H", "radicals_formed": "[CH2]N(C=CC(C)=O)CCl + [H]", "bond_dissociation_enthalpy_kj_per_mol": 395}
{"bond": "C-H", "radicals_formed": "CC(=O)C=CN(C)[CH]Cl + [H]", "bond_dissociation_enthalpy_kj_per_mol": 395}
{"bond": "C-H", "radicals_formed": "[CH2]C(=O)C=CN(C)CCl + [H]", "bond_dissociation_enthalpy_kj_per_mol": 402}
{"bond": "C-C", "radicals_formed": "C[C]=O + [CH]=CN(C)CCl", "bond_dissociation_enthalpy_kj_per_mol": 419}
{"bond": "C-N", "radicals_formed": "[CH]=CC(C)=O + C[N]CCl", "bond_dissociation_enthalpy_kj_per_mol": 429}
{"bond": "C-H", "radicals_formed": "CC(=O)C=[C]N(C)CCl + [H]", "bond_dissociation_enthalpy_kj_per_mol": 453}
{"bond": "C-H", "radicals_formed": "CC(=O)[C]=CN(C)CCl + [H]", "bond_dissociation_enthalpy_kj_per_mol": 471}